**Bond lengths and angles of FC(F)[C@H](c1ccccc1)[C@@H]1CO1, calculated (isolated molecules, atoms numbered as in the SMILES, hydrogens last)**

bond	length (Å)
F1-C2	1.362
C2-F3	1.356
C2-C4	1.516
C4-C5	1.507
C5:C6	1.396
C6:C7	1.390
C7:C8	1.390
C8:C9	1.390
C9:C10	1.390
C4-C11	1.515
C11-C12	1.459
C12-O13	1.433
C10:C5	1.394
O13-C11	1.429
C2-H14	1.089
C4-H15	1.093
C6-H16	1.080
C7-H17	1.081
C8-H18	1.081
C9-H19	1.081
C10-H20	1.082
C11-H21	1.084
C12-H22	1.082
C12-H23	1.082

angle	value (degrees)
F1-C2-F3	106.8
F1-C2-C4	109.6
F3-C2-C4	110.0
C2-C4-C5	111.2
C2-C4-C11	109.1
C5-C4-C11	114.5
C4-C5-C6	121.6
C4-C5-C10	119.5
C6-C5-C10	118.9
C5-C6-C7	120.3
C6-C7-C8	120.4
C7-C8-C9	119.6
C8-C9-C10	120.0
C9-C10-C5	120.8